Reaction enthalpies from bond strengths, calculated (gas phase, 298.15 K, bond dissociation enthalpies in kcal/mol, machine-learned potential, ±0.5 kcal/mol)

O=C=CC1CCC1 + hydrogen sulfide (S) → mercaptocyclobutane (SC1CCC1) + ketene (C=C=O)
Broken: C-C in O=C=CC1CCC1 93.8, S-H in hydrogen sulfide (S) 90.9
Formed: C-S in mercaptocyclobutane (SC1CCC1) 76.6, C-H in ketene (C=C=O) 106.0
ΔH = 184.7 - 182.6 = 2.1 kcal/mol

CN(C)C=CC1CC1 + chlorine (ClCl) → CN(C)C=CCl + chlorocyclopropane (ClC1CC1)
Broken: C-C in CN(C)C=CC1CC1 110.2, Cl-Cl in chlorine (ClCl) 57.8
Formed: C-Cl in CN(C)C=CCl 94.6, C-Cl in chlorocyclopropane (ClC1CC1) 91.7
ΔH = 168.0 - 186.3 = -18.3 kcal/mol

CN(C)c1ccc2cc(-c3ccccc3)oc2c1 + methane (C) → toluene (Cc1ccccc1) + CN(C)c1ccc2ccoc2c1
Broken: C-C in CN(C)c1ccc2cc(-c3ccccc3)oc2c1 128.0, C-H in methane (C) 104.7
Formed: C-C in toluene (Cc1ccccc1) 103.0, C-H in CN(C)c1ccc2ccoc2c1 119.5
ΔH = 232.7 - 222.5 = 10.2 kcal/mol

O=C(O)C1CCC(C(=O)O)CC1 + hydrogen chloride (Cl) → O=C(O)C1CCC(Cl)CC1 + formic acid (O=CO)
Broken: C-C in O=C(O)C1CCC(C(=O)O)CC1 92.0, Cl-H in hydrogen chloride (Cl) 103.0
Formed: C-Cl in O=C(O)C1CCC(Cl)CC1 86.1, C-H in formic acid (O=CO) 98.4
ΔH = 195.0 - 184.5 = 10.5 kcal/mol

C=NCS(C)=O + hydrogen sulfide (S) → C=NS + dimethyl sulfoxide (CS(C)=O)
Broken: N-C in C=NCS(C)=O 73.7, S-H in hydrogen sulfide (S) 90.9
Formed: N-S in C=NS 55.0, C-H in dimethyl sulfoxide (CS(C)=O) 101.5
ΔH = 164.6 - 156.5 = 8.1 kcal/mol